# Computed geometry of C[C@H](C1CC1)[C@H]1C[C@H]2CCN[C@@H]2O1, C11H19NO (gas phase, Å, at the energy minimum)

Rotational constants (GHz): 1.845, 0.437, 0.375

32
C[C@H](C1CC1)[C@H]1C[C@H]2CCN[C@@H]2O1
H 1.91 3.43 -0.17
H -2.19 0.17 -2.21
H 0.47 2.88 0.81
C 0.88 3.09 -0.17
C 0.40 2.25 -1.32
H -1.23 -1.05 1.31
C 1.03 -0.17 0.44
H -1.89 -3.26 1.17
C -0.59 1.13 -1.12
H -2.05 1.91 -2.52
C 0.90 -2.21 2.29
H 0.65 0.55 1.17
H -1.08 3.84 -0.90
H 2.06 0.10 0.21
H -0.61 -3.66 2.98
C -0.03 -3.43 2.08
C -0.66 -1.72 0.64
H 0.34 4.41 -1.89
H -0.89 0.79 -3.23
H 0.50 -1.53 3.05
O -0.82 -1.26 -0.68
H -1.20 1.37 -0.24
C -0.05 3.68 -1.20
N -0.93 -3.10 0.93
H 1.90 -2.51 2.59
H 0.75 -0.43 -1.71
C -1.49 0.99 -2.34
C 0.14 -0.17 -0.83
C 0.81 -1.59 0.91
H 0.55 -4.32 1.84
H 1.13 2.07 -2.10
H 1.30 -2.27 0.20